Proton affinities (computed, gas phase, 298.15 K, from a machine-learned potential, ±0.5 kcal/mol):

C#CCOC(=O)CC1CO1

| ion formed | atom | proton affinity (kcal/mol) |
| --- | --- | --- |
| C#CCOC(=[OH+])CC1CO1 | O | 205.6 |

FCC1C=COC=C1

| ion formed | atom | proton affinity (kcal/mol) |
| --- | --- | --- |
| FCC1C=C[OH+]C=C1 | O | 180.1 |

CC(C)C(N)C(=O)OCS

| ion formed | atom | proton affinity (kcal/mol) |
| --- | --- | --- |
| CC(C)C([NH3+])C(=O)OCS | N | 220.6 |
| CC(C)C(N)C(=[OH+])OCS | O | 211.4 |
| CC(C)C(N)C(=O)OC[SH2+] | S | 185.9 |

CC(=O)c1ccc2cccc(F)c2c1

| ion formed | atom | proton affinity (kcal/mol) |
| --- | --- | --- |
| CC(=[OH+])c1ccc2cccc(F)c2c1 | O | 207.3 |

CSCNS(=O)(=O)c1cccc(CN)c1

| ion formed | atom | proton affinity (kcal/mol) |
| --- | --- | --- |
| CSCNS(=O)(=O)c1cccc(C[NH3+])c1 | N | 219.9 |
| C[SH+]CNS(=O)(=O)c1cccc(CN)c1 | S | 202.5 |
| CSCNS(=O)(=[OH+])c1cccc(CN)c1 | O | 200.9 |

C=CC(SC=C[Si](C)(C)C)N(C)C

| ion formed | atom | proton affinity (kcal/mol) |
| --- | --- | --- |
| C=CC(SC=C[Si](C)(C)C)[NH+](C)C | N | 231.0 |